Computed geometry and vibrations (isolated molecules, Å, at the energy minimum)

CP(C)[C@@]1([C@H](CO)NS(=O)(=O)c2cnc[nH]2)CCCC[C@H]1Cl, C13H23ClN3O3PS

45
C13H23ClN3O3PS
C 0.72 -0.44 2.34
P 1.56 0.84 1.31
C 2.73 -0.26 0.41
C 0.25 1.32 0.02
C 0.20 0.34 -1.18
C -0.66 0.75 -2.40
O -2.05 0.55 -2.19
N -0.25 -0.97 -0.69
S -0.16 -2.23 -1.72
O -1.36 -2.36 -2.52
O 1.10 -2.14 -2.37
C -0.22 -3.58 -0.64
C 0.56 -3.99 0.41
N 0.10 -5.18 0.90
C -0.95 -5.48 0.16
N -1.18 -4.55 -0.79
C -1.13 1.45 0.70
C -1.17 2.51 1.80
C -0.79 3.88 1.25
C 0.58 3.82 0.58
C 0.59 2.74 -0.49
Cl 2.17 2.77 -1.35
H 0.32 -1.26 1.76
H 1.48 -0.82 3.02
H -0.07 0.01 2.94
H 3.42 -0.65 1.16
H 2.25 -1.10 -0.08
H 3.30 0.31 -0.31
H 1.21 0.21 -1.55
H -0.32 0.16 -3.25
H -0.51 1.80 -2.66
H -2.25 -0.34 -2.49
H -1.20 -0.92 -0.33
H 1.42 -3.50 0.83
H -1.56 -6.36 0.27
H -1.91 -4.53 -1.49
H -1.43 0.49 1.12
H -1.87 1.70 -0.06
H -2.17 2.54 2.23
H -0.48 2.25 2.61
H -1.54 4.19 0.52
H -0.78 4.62 2.04
H 0.83 4.77 0.11
H 1.35 3.60 1.32
H -0.14 3.02 -1.25

Vibrational wavenumbers, cm⁻¹: 22, 35, 45, 49, 72, 95, 108, 124, 136, 153, 164, 178, 179, 196, 211, 217, 234, 244, 262, 266, 280, 304, 311, 338, 351, 358, 373, 380, 424, 450, 474, 478, 503, 517, 552, 575, 589, 659, 681, 683, 686, 693, 722, 733, 763, 808, 829, 852, 854, 868, 877, 885, 909, 913, 927, 939, 948, 959, 968, 971, 999, 1005, 1059, 1081, 1093, 1099, 1113, 1122, 1132, 1148, 1158, 1168, 1183, 1236, 1250, 1253, 1268, 1271, 1290, 1307, 1310, 1315, 1326, 1347, 1358, 1360, 1370, 1375, 1379, 1393, 1398, 1411, 1422, 1453, 1460, 1467, 1472, 1478, 1481, 1489, 1492, 1494, 1501, 1510, 1523, 1562, 3022, 3035, 3036, 3037, 3039, 3052, 3059, 3079, 3082, 3083, 3089, 3114, 3116, 3118, 3121, 3130, 3138, 3146, 3263, 3269, 3511, 3644, 3791
Zero-point energy: 232.6 kcal/mol
Entropy at 298.15 K (vibrations below 60 cm^-1 counted as 60): 660.8 J/(mol K)
Rotational constants (GHz): 0.400, 0.152, 0.142

COC(=O)C=C=CCc1ccco1, C10H10O3

23
C10H10O3
C 1.51 2.83 -1.60
O 1.45 1.46 -1.20
C 0.91 0.65 -2.12
O 0.53 1.02 -3.20
C 0.84 -0.76 -1.67
C 1.19 -1.15 -0.47
C 1.50 -1.53 0.74
C 0.53 -1.54 1.89
C -0.81 -1.00 1.55
C -2.01 -1.57 1.32
C -2.91 -0.51 0.97
C -2.18 0.62 1.02
O -0.89 0.35 1.37
H 0.52 3.21 -1.80
H 1.96 3.35 -0.75
H 2.13 2.94 -2.48
H 0.45 -1.46 -2.40
H 2.52 -1.84 0.94
H 0.41 -2.56 2.25
H 0.96 -0.96 2.72
H -2.24 -2.63 1.39
H -3.96 -0.59 0.72
H -2.41 1.66 0.84

Vibrational wavenumbers, cm⁻¹: 24, 33, 44, 71, 84, 147, 165, 183, 239, 295, 319, 369, 391, 493, 596, 610, 638, 652, 713, 746, 782, 806, 825, 867, 876, 889, 900, 923, 930, 977, 1030, 1078, 1105, 1117, 1175, 1185, 1200, 1220, 1246, 1267, 1292, 1310, 1351, 1422, 1438, 1473, 1480, 1496, 1508, 1551, 1648, 1774, 2024, 3043, 3063, 3089, 3144, 3156, 3177, 3194, 3257, 3268, 3292
Zero-point energy: 112.5 kcal/mol
Entropy at 298.15 K (vibrations below 60 cm^-1 counted as 60): 474.3 J/(mol K)
Rotational constants (GHz): 1.234, 0.531, 0.462

CCOc1cc(/C=N\O)ccn1, C8H10N2O2

22
C8H10N2O2
C -3.21 -2.02 1.76
C -2.60 -0.82 1.09
O -1.23 -1.15 0.83
C -0.48 -0.20 0.23
C 0.85 -0.53 -0.04
C 1.67 0.41 -0.65
C 3.05 -0.02 -0.90
N 4.05 0.57 -1.45
O 3.77 1.87 -1.88
C 1.11 1.66 -0.97
C -0.22 1.87 -0.66
N -1.02 0.97 -0.07
H -3.16 -2.89 1.10
H -4.26 -1.82 1.98
H -2.70 -2.25 2.68
H -2.64 0.07 1.73
H -3.09 -0.57 0.15
H 1.21 -1.51 0.24
H 3.30 -1.02 -0.58
H 4.61 2.14 -2.26
H 1.68 2.43 -1.45
H -0.68 2.82 -0.89

Vibrational wavenumbers, cm⁻¹: 25, 67, 96, 123, 176, 220, 223, 263, 272, 353, 397, 458, 464, 478, 528, 658, 676, 746, 751, 818, 842, 847, 878, 884, 926, 950, 990, 991, 1009, 1089, 1134, 1154, 1180, 1187, 1281, 1303, 1324, 1346, 1362, 1383, 1397, 1425, 1460, 1495, 1507, 1518, 1530, 1600, 1653, 1695, 3052, 3059, 3102, 3133, 3140, 3171, 3182, 3203, 3278, 3840
Zero-point energy: 110.5 kcal/mol
Entropy at 298.15 K (vibrations below 60 cm^-1 counted as 60): 439.2 J/(mol K)
Rotational constants (GHz): 3.067, 0.414, 0.366

Cn1nnnc1C/N=C/[C@@]12CCCO[C@@H]1CCOCC2, C13H21N5O2

41
C13H21N5O2
C -1.18 2.49 1.89
N -1.65 3.50 0.97
N -2.50 4.46 1.38
N -2.73 5.22 0.36
N -2.05 4.78 -0.73
C -1.38 3.71 -0.33
C -0.47 2.91 -1.20
N -0.69 1.49 -1.01
C 0.34 0.75 -0.98
C 0.31 -0.75 -0.83
C 0.71 -1.34 -2.21
C 1.01 -2.83 -2.10
C 2.04 -3.08 -1.01
O 1.62 -2.53 0.23
C 1.46 -1.12 0.13
C 1.40 -0.54 1.53
C 0.34 -1.12 2.45
O -0.98 -0.94 1.97
C -1.31 -1.84 0.93
C -1.10 -1.26 -0.46
H -1.42 1.49 1.53
H -0.10 2.58 2.02
H -1.67 2.67 2.84
H 0.57 3.20 -1.01
H -0.72 3.18 -2.22
H 1.35 1.18 -1.08
H 1.61 -0.81 -2.57
H -0.08 -1.15 -2.93
H 0.10 -3.38 -1.87
H 1.39 -3.21 -3.05
H 3.01 -2.65 -1.29
H 2.18 -4.15 -0.83
H 2.37 -0.71 -0.34
H 1.25 0.54 1.45
H 2.37 -0.70 2.00
H 0.38 -0.60 3.41
H 0.53 -2.18 2.62
H -2.37 -2.07 1.05
H -0.74 -2.77 1.06
H -1.79 -0.43 -0.59
H -1.41 -2.03 -1.17

Vibrational wavenumbers, cm⁻¹: 29, 33, 54, 68, 84, 130, 135, 164, 191, 196, 209, 230, 234, 257, 280, 317, 333, 362, 383, 398, 419, 442, 452, 464, 483, 545, 556, 618, 666, 710, 721, 723, 747, 793, 826, 845, 875, 891, 907, 934, 945, 962, 987, 1007, 1007, 1027, 1036, 1043, 1063, 1070, 1075, 1114, 1119, 1121, 1140, 1155, 1156, 1163, 1188, 1214, 1226, 1244, 1254, 1259, 1289, 1292, 1306, 1316, 1318, 1324, 1335, 1356, 1362, 1377, 1385, 1391, 1401, 1404, 1412, 1422, 1427, 1437, 1449, 1468, 1476, 1480, 1494, 1498, 1500, 1503, 1511, 1515, 1518, 1521, 1580, 1721, 2926, 2967, 2985, 2985, 3013, 3026, 3036, 3037, 3046, 3050, 3061, 3078, 3082, 3087, 3095, 3095, 3100, 3106, 3114, 3149, 3182
Zero-point energy: 220.6 kcal/mol
Entropy at 298.15 K (vibrations below 60 cm^-1 counted as 60): 567.2 J/(mol K)
Rotational constants (GHz): 0.728, 0.196, 0.173

Cn1nnnc1C/N=C/[C@@]12CCCO[C@H]1CCOCC2, C13H21N5O2

41
C13H21N5O2
C 2.98 0.72 -0.84
N 3.53 -0.61 -0.67
N 4.81 -0.78 -0.28
N 5.01 -2.06 -0.25
N 3.89 -2.73 -0.60
C 2.98 -1.82 -0.86
C 1.57 -2.06 -1.27
N 0.67 -1.65 -0.21
C -0.16 -0.74 -0.49
C -1.14 -0.21 0.53
C -0.79 -0.67 1.95
C 0.48 -0.02 2.48
C 0.42 1.49 2.30
O 0.14 1.82 0.95
C -1.13 1.34 0.53
C -1.43 2.05 -0.78
C -2.69 1.59 -1.50
O -2.52 0.31 -2.06
C -2.96 -0.77 -1.26
C -2.56 -0.71 0.21
H 2.13 0.88 -0.19
H 2.68 0.86 -1.88
H 3.77 1.42 -0.60
H 1.36 -1.54 -2.22
H 1.48 -3.13 -1.43
H -0.22 -0.31 -1.49
H -1.63 -0.40 2.60
H -0.69 -1.75 1.96
H 0.61 -0.25 3.54
H 1.35 -0.41 1.95
H 1.37 1.97 2.54
H -0.36 1.92 2.94
H -1.88 1.64 1.27
H -1.51 3.11 -0.56
H -0.59 1.93 -1.46
H -2.89 2.27 -2.32
H -3.56 1.61 -0.83
H -2.53 -1.66 -1.73
H -4.05 -0.86 -1.33
H -3.27 -0.08 0.76
H -2.68 -1.72 0.61

Vibrational wavenumbers, cm⁻¹: 20, 34, 61, 71, 100, 119, 138, 157, 195, 198, 222, 237, 251, 255, 280, 282, 328, 357, 374, 388, 414, 429, 436, 472, 525, 536, 571, 596, 645, 677, 720, 733, 775, 794, 808, 855, 878, 895, 899, 924, 955, 976, 991, 1006, 1010, 1023, 1040, 1046, 1059, 1067, 1084, 1088, 1120, 1136, 1143, 1148, 1156, 1185, 1194, 1200, 1220, 1240, 1256, 1257, 1273, 1284, 1289, 1300, 1320, 1321, 1334, 1358, 1361, 1368, 1372, 1383, 1393, 1402, 1410, 1417, 1422, 1428, 1452, 1476, 1485, 1488, 1490, 1493, 1503, 1510, 1513, 1517, 1520, 1521, 1576, 1714, 2943, 2982, 2986, 3002, 3013, 3016, 3030, 3037, 3048, 3053, 3059, 3068, 3092, 3094, 3097, 3099, 3103, 3111, 3117, 3141, 3176
Zero-point energy: 220.5 kcal/mol
Entropy at 298.15 K (vibrations below 60 cm^-1 counted as 60): 565.8 J/(mol K)
Rotational constants (GHz): 0.600, 0.223, 0.205